Dissociation curves (computed, isolated molecules, molecules kept rigid in the shapes that they have in contact, zero with the same shapes far apart, machine-learned potential, ±0.1 kcal/mol)

NCC1=CCC1 and acetone (CC(C)=O), C···C

{"distance_angstrom": 3.00, "energy_kcal_per_mol": -2.8}
{"distance_angstrom": 3.20, "energy_kcal_per_mol": -5.3}
{"distance_angstrom": 3.40, "energy_kcal_per_mol": -5.9}
{"distance_angstrom": 3.60, "energy_kcal_per_mol": -5.6}
{"distance_angstrom": 3.80, "energy_kcal_per_mol": -4.9}
{"distance_angstrom": 4.10, "energy_kcal_per_mol": -3.7}
{"distance_angstrom": 4.40, "energy_kcal_per_mol": -2.7}
{"distance_angstrom": 4.90, "energy_kcal_per_mol": -1.6}
{"distance_angstrom": 5.40, "energy_kcal_per_mol": -0.9}
{"distance_angstrom": 6.40, "energy_kcal_per_mol": -0.4}
{"distance_angstrom": 7.40, "energy_kcal_per_mol": -0.2}
{"distance_angstrom": 9.40, "energy_kcal_per_mol": 0.0}

Oc1ccon1 and ethylene oxide (C1CO1), H···O

{"distance_angstrom": 1.32, "energy_kcal_per_mol": -2.6}
{"distance_angstrom": 1.52, "energy_kcal_per_mol": -10.3}
{"distance_angstrom": 1.72, "energy_kcal_per_mol": -11.9}
{"distance_angstrom": 1.92, "energy_kcal_per_mol": -11.1}
{"distance_angstrom": 2.12, "energy_kcal_per_mol": -9.5}
{"distance_angstrom": 2.42, "energy_kcal_per_mol": -7.0}
{"distance_angstrom": 2.72, "energy_kcal_per_mol": -5.0}
{"distance_angstrom": 3.22, "energy_kcal_per_mol": -2.9}
{"distance_angstrom": 3.72, "energy_kcal_per_mol": -1.8}
{"distance_angstrom": 4.72, "energy_kcal_per_mol": -0.7}
{"distance_angstrom": 5.72, "energy_kcal_per_mol": -0.3}
{"distance_angstrom": 7.72, "energy_kcal_per_mol": -0.1}